## Geometry (computed, isolated molecules, Å, at the energy minimum)

### CC/C=C\[C@@H]1C[C@@H]1C(C)(C)C, C11H20

31
C11H20
C 2.97 2.20 0.30
C 2.49 1.39 -0.89
C 1.10 1.78 -1.30
C 0.08 0.94 -1.53
C 0.17 -0.54 -1.49
C -1.05 -1.38 -1.80
C -0.47 -1.41 -0.42
C -1.18 -0.92 0.84
C -2.20 0.19 0.60
C -1.91 -2.12 1.44
C -0.12 -0.42 1.82
H 2.33 2.03 1.17
H 2.95 3.27 0.07
H 3.99 1.94 0.57
H 3.17 1.55 -1.73
H 2.52 0.32 -0.65
H 0.92 2.84 -1.41
H -0.88 1.37 -1.80
H 1.11 -0.93 -1.86
H -1.97 -0.83 -1.94
H -0.93 -2.25 -2.43
H 0.12 -2.29 -0.21
H -2.71 0.41 1.54
H -2.96 -0.11 -0.12
H -1.73 1.11 0.25
H -2.40 -1.84 2.37
H -1.21 -2.93 1.66
H -2.66 -2.50 0.76
H 0.41 0.44 1.40
H 0.61 -1.20 2.03
H -0.57 -0.11 2.76

Rotational constants (GHz): 1.633, 0.666, 0.570

### CC/C=C\[C@@H]1C[C@H]1C(C)(C)C, C11H20

31
C11H20
C -3.64 -0.61 1.16
C -2.59 -1.72 1.09
C -1.48 -1.48 2.07
C -0.22 -1.14 1.78
C 0.36 -0.95 0.44
C 1.84 -1.22 0.23
C 1.34 0.18 0.23
C 1.30 1.08 -1.00
C 2.64 1.81 -1.09
C 0.17 2.09 -0.82
C 1.08 0.30 -2.29
H -4.47 -0.82 0.48
H -4.04 -0.52 2.17
H -3.21 0.35 0.88
H -3.06 -2.68 1.31
H -2.20 -1.79 0.08
H -1.75 -1.56 3.12
H 0.47 -0.98 2.61
H -0.27 -1.19 -0.40
H 2.40 -1.56 1.09
H 2.13 -1.67 -0.71
H 1.55 0.74 1.14
H 2.65 2.49 -1.94
H 3.46 1.10 -1.21
H 2.82 2.39 -0.19
H 0.30 2.66 0.09
H 0.14 2.78 -1.66
H -0.79 1.58 -0.76
H 1.89 -0.41 -2.48
H 0.14 -0.25 -2.28
H 1.05 0.99 -3.13

Rotational constants (GHz): 1.774, 0.562, 0.495

### c1nc(CN[C@@H]2CCCCN2)no1, C8H14N4O

27
C8H14N4O
C 4.85 -0.10 0.55
N 3.62 -0.41 0.30
C 3.11 0.81 -0.11
C 1.69 0.96 -0.53
N 0.82 0.41 0.50
C -0.57 0.36 0.12
C -1.40 -0.15 1.29
C -2.88 -0.21 0.92
C -3.09 -1.01 -0.36
C -2.20 -0.47 -1.48
N -0.78 -0.41 -1.11
N 3.97 1.79 -0.10
O 5.15 1.18 0.34
H 5.64 -0.74 0.90
H 1.48 2.02 -0.66
H 1.56 0.47 -1.50
H 1.15 -0.51 0.75
H -0.88 1.39 -0.11
H -1.24 0.49 2.15
H -1.04 -1.15 1.55
H -3.25 0.81 0.77
H -3.46 -0.63 1.74
H -4.14 -0.97 -0.67
H -2.84 -2.06 -0.19
H -2.30 -1.07 -2.38
H -2.51 0.55 -1.73
H -0.46 -1.36 -0.94

Rotational constants (GHz): 2.739, 0.307, 0.301